**Proton affinities of [SiH3]c1cc([SiH3])on1, computed (isolated molecules, 298.15 K, ±0.4 kcal/mol)**

| ion formed | atom | proton affinity (kcal/mol) |
| --- | --- | --- |
| [SiH3]c1cc([SiH3])o[nH+]1 | N | 210.3 |